Bond dissociation enthalpies (calculated, gas phase, 298.15 K, machine-learned potential, ±0.5 kcal/mol)

ClC1CCN(c2ccccc2)C1

bond: radicals formed | bond dissociation enthalpy (kcal/mol)
C-H: ClC1CCN(c2cc[c]cc2)C1 + hydrogen atom, [H] | 113.8
C-H: ClC1CCN(c2[c]cccc2)C1 + hydrogen atom, [H] | 112.4
C-H: ClC1CCN(c2c[c]ccc2)C1 + hydrogen atom, [H] | 112.2
C-H: ClC1[CH]CN(c2ccccc2)C1 + hydrogen atom, [H] | 97.8
C-H: Cl[C]1CCN(c2ccccc2)C1 + hydrogen atom, [H] | 96.5
C-N: ClC1CC[N]C1 + phenyl radical, [c]1ccccc1 | 95.5
C-H: ClC1C[CH]N(c2ccccc2)C1 + hydrogen atom, [H] | 90.3
C-H: ClC1[CH]N(c2ccccc2)CC1 + hydrogen atom, [H] | 85.7
C-Cl: chlorine atom, [Cl] + [CH]1CCN(c2ccccc2)C1 | 83.5

c1ccc(OCc2ccc3c(ccc4nonc43)c2)cc1

C-H: [c]1cc2cc(COc3ccccc3)ccc2c2nonc12 + hydrogen atom, [H] | 115.3
C-H: [c]1cc(COc2ccccc2)cc2ccc3nonc3c12 + hydrogen atom, [H] | 114.5
C-H: [c]1c(COc2ccccc2)ccc2c1ccc1nonc12 + hydrogen atom, [H] | 113.7
C-H: [c]1ccc(OCc2ccc3c(ccc4nonc43)c2)cc1 + hydrogen atom, [H] | 113.7
C-H: [c]1cc2nonc2c2ccc(COc3ccccc3)cc12 + hydrogen atom, [H] | 113.5
C-H: [c]1cc2c(ccc3nonc32)cc1COc1ccccc1 + hydrogen atom, [H] | 113.2
C-H: [c]1cccc(OCc2ccc3c(ccc4nonc43)c2)c1 + hydrogen atom, [H] | 112.6
C-H: [c]1ccccc1OCc1ccc2c(ccc3nonc32)c1 + hydrogen atom, [H] | 112.5
C-O: phenyl radical, [c]1ccccc1 + [O]Cc1ccc2c(ccc3nonc32)c1 | 101.8
C-C: [CH2]Oc1ccccc1 + [c]1ccc2c(c1)ccc1nonc12 | 101.1
C-H: [CH](Oc1ccccc1)c1ccc2c(ccc3nonc32)c1 + hydrogen atom, [H] | 83.6
C-O: phenoxy radical, [O]c1ccccc1 + [CH2]c1ccc2c(ccc3nonc32)c1 | 53.9

CCc1cccc(CCC=O)c1

C-H: CCc1[c]ccc(CCC=O)c1 + hydrogen atom, [H] | 112.7
C-H: CCc1cc[c]c(CCC=O)c1 + hydrogen atom, [H] | 112.5
C-H: CCc1c[c]cc(CCC=O)c1 + hydrogen atom, [H] | 112.3
C-H: CCc1[c]c(CCC=O)ccc1 + hydrogen atom, [H] | 112.3
C-C: CCc1c[c]ccc1 + [CH2]CC=O | 102.5
C-C: ethyl radical, [CH2]C + O=CCCc1c[c]ccc1 | 102.2
C-H: [CH2]Cc1cccc(CCC=O)c1 + hydrogen atom, [H] | 101.7
C-H: CCc1cccc(C[CH]C=O)c1 + hydrogen atom, [H] | 90.4
C-H: CCc1cccc(CC[C]=O)c1 + hydrogen atom, [H] | 89.0
C-H: CCc1cccc([CH]CC=O)c1 + hydrogen atom, [H] | 88.1
C-H: C[CH]c1cccc(CCC=O)c1 + hydrogen atom, [H] | 87.4
C-C: [CH2]Cc1cccc(CC)c1 + formyl radical, [CH]=O | 84.2
C-C: methyl radical, [CH3] + [CH2]c1cccc(CCC=O)c1 | 77.5
C-C: [CH2]c1cccc(CC)c1 + [CH2]C=O | 70.9